## Calculated enthalpies of isomers (gas phase, 298.15 K)

### C16H21N5O3 (±1 kcal/mol)

isomer	enthalpy above the lowest of these (kcal/mol)
CC(C)c1cc(C(=O)O)c(NC(=O)n2cnnn2)cc1C(C)(C)C	0.0
C/C(=C/c1cnnnc1)[C@@H]1c2nc(O)[nH]c2CCCC[C@H]1OCO	54.7

### C5H6N2O (±0.18 kcal/mol)

isomer	enthalpy above the lowest of these (kcal/mol)
N#CC/C=C/C(N)=O	0.0
N#CC/C=C\C(N)=O	1.7

### C9H8ClF2N (±0.2 kcal/mol)

isomer	enthalpy above the lowest of these (kcal/mol)
FC(F)/C=N/Cc1ccc(Cl)cc1	0.0
FC(F)/C=N\Cc1ccc(Cl)cc1	4.9

### C7H11Cl (±0.4 kcal/mol)

isomer	enthalpy above the lowest of these (kcal/mol)
ClC/C=C/CC1CC1	0.0
CC(C)CC#CCCl	3.3